## Heats of reaction (computed, isolated molecules, 298.15 K, ±3 kJ/mol)

reaction: type, ΔH (kJ/mol)
Nc1c(Cl)[nH]c2cc(C(F)(F)F)ccc12 + Cl -> Nc1c[nH]c2cc(C(F)(F)F)ccc12 + ClCl: reverse of the chlorination of the aromatic ring, 119
Nc1c[nH]c2c([N+](=O)[O-])c(C(F)(F)F)ccc12 + O -> Nc1c[nH]c2cc(C(F)(F)F)ccc12 + O[N+](=O)[O-]: reverse of the nitration of the aromatic ring with nitric acid, 101
CC(=O)O + CS(=O)(=O)CCCCCN -> CC(=O)NCCCCCS(C)(=O)=O + O: reverse of the hydrolysis of the C(=O)-N bond, -31
CCCNC(C)=O + CCCS(C)(=O)=O -> CC(=O)NCCCCCS(C)(=O)=O + C: reverse of the exchange of groups with methane, -18
O=C(CCl)C(O)C(=O)OCC(F)(F)F + Cl -> CC(=O)C(O)C(=O)OCC(F)(F)F + ClCl: reverse of the chlorination of a saturated carbon, 98
CC(O)C(=O)OCC(F)(F)F + CC=O -> CC(=O)C(O)C(=O)OCC(F)(F)F + C: reverse of the exchange of groups with methane, -26